Conformers, computed (isolated molecules, atoms numbered as in the SMILES, hydrogens last, ±0.4 kJ/mol):

CC(C)c1cc2c(CO)cccc2cn1:

{"conformer": "1", "shape": "C1-C2-C4-C5 -117°; C6-C7-C8-O9 63°; C7-C8-O9-H26 52°", "energy_above_the_lowest_kj_per_mol": 0.0}
{"conformer": "2", "shape": "C1-C2-C4-C5 -118°; C6-C7-C8-O9 -180°; C7-C8-O9-H26 -180°", "energy_above_the_lowest_kj_per_mol": 3.7}
{"conformer": "3", "shape": "C1-C2-C4-C5 63°; C6-C7-C8-O9 63°; C7-C8-O9-H26 52°", "energy_above_the_lowest_kj_per_mol": 4.9}
{"conformer": "4", "shape": "C1-C2-C4-C5 -118°; C6-C7-C8-O9 68°; C7-C8-O9-H26 -179°", "energy_above_the_lowest_kj_per_mol": 5.7}
{"conformer": "5", "shape": "C1-C2-C4-C5 58°; C6-C7-C8-O9 179°; C7-C8-O9-H26 179°", "energy_above_the_lowest_kj_per_mol": 9.3}

Cc1cccc(S(=O)(=O)c2cccc3ccccc23)c1S(N)(=O)=O:

{"conformer": "1", "shape": "C5-C6-S7-O8 -4°; C6-S7-C10-C11 123°; C6-C20-S21-N22 -75°; C20-S21-N22-H38 60°; hydrogen bond N22-H···O9 1.92 Å", "energy_above_the_lowest_kj_per_mol": 0.0}
{"conformer": "2", "shape": "C5-C6-S7-O8 -131°; C6-S7-C10-C11 113°; C6-C20-S21-N22 12°; C20-S21-N22-H38 -70°; hydrogen bond N22-H···O8 2.02 Å", "energy_above_the_lowest_kj_per_mol": 2.4}
{"conformer": "3", "shape": "C5-C6-S7-O8 139°; C6-S7-C10-C11 11°; C6-C20-S21-N22 87°; C20-S21-N22-H38 150°; hydrogen bond N22-H···O8 2.03 Å", "energy_above_the_lowest_kj_per_mol": 4.4}
{"conformer": "4", "shape": "C5-C6-S7-O8 -165°; C6-S7-C10-C11 115°; C6-C20-S21-N22 39°; C20-S21-N22-H38 128°; hydrogen bond N22-H···O8 1.98 Å", "energy_above_the_lowest_kj_per_mol": 5.8}

N#C[C@@H]1CCC=C[C@@H]1Cc1ccccc1:

{"conformer": "1", "shape": "C7-C8-C9-C10 178°; C8-C9-C10-C11 106°", "energy_above_the_lowest_kj_per_mol": 0.0}
{"conformer": "2", "shape": "C7-C8-C9-C10 63°; C8-C9-C10-C11 74°", "energy_above_the_lowest_kj_per_mol": 5.5}
{"conformer": "3", "shape": "C7-C8-C9-C10 62°; C8-C9-C10-C11 80°", "energy_above_the_lowest_kj_per_mol": 6.9}
{"conformer": "4", "shape": "C7-C8-C9-C10 -68°; C8-C9-C10-C11 76°", "energy_above_the_lowest_kj_per_mol": 7.3}

COC(=O)c1nnc(F)[nH]1:

{"conformer": "1", "shape": "C1-O2-C3-O4 0°; O2-C3-C5-N6 0°", "energy_above_the_lowest_kj_per_mol": 0.0}
{"conformer": "2", "shape": "C1-O2-C3-O4 0°; O2-C3-C5-N6 180°", "energy_above_the_lowest_kj_per_mol": 8.9}
{"conformer": "3", "shape": "C1-O2-C3-O4 180°; O2-C3-C5-N6 0°", "energy_above_the_lowest_kj_per_mol": 20.6}

O=C(/C=C/C(F)(F)F)OCOc1ccccc1:

{"conformer": "1", "shape": "O1-C2-C3-C4 -2°; C3-C4-C5-F6 120°; O1-C2-O9-C10 4°; C2-O9-C10-O11 82°; O9-C10-O11-C12 75°", "energy_above_the_lowest_kj_per_mol": 0.0}
{"conformer": "2", "shape": "O1-C2-C3-C4 -174°; C3-C4-C5-F6 0°; O1-C2-O9-C10 7°; C2-O9-C10-O11 81°; O9-C10-O11-C12 73°", "energy_above_the_lowest_kj_per_mol": 1.8}
{"conformer": "3", "shape": "O1-C2-C3-C4 0°; C3-C4-C5-F6 120°; O1-C2-O9-C10 -3°; C2-O9-C10-O11 -130°; O9-C10-O11-C12 76°", "energy_above_the_lowest_kj_per_mol": 2.1}
{"conformer": "4", "shape": "O1-C2-C3-C4 1°; C3-C4-C5-F6 121°; O1-C2-O9-C10 1°; C2-O9-C10-O11 179°; O9-C10-O11-C12 77°", "energy_above_the_lowest_kj_per_mol": 3.3}
{"conformer": "5", "shape": "O1-C2-C3-C4 -174°; C3-C4-C5-F6 3°; O1-C2-O9-C10 4°; C2-O9-C10-O11 131°; O9-C10-O11-C12 -76°", "energy_above_the_lowest_kj_per_mol": 3.7}

O=C(/C=C\C(F)(F)F)OCOc1ccccc1:

{"conformer": "1", "shape": "O1-C2-C3-C4 155°; C3-C4-C5-F6 -166°; O1-C2-O9-C10 2°; C2-O9-C10-O11 84°; O9-C10-O11-C12 74°", "energy_above_the_lowest_kj_per_mol": 0.0}
{"conformer": "2", "shape": "O1-C2-C3-C4 21°; C3-C4-C5-F6 168°; O1-C2-O9-C10 4°; C2-O9-C10-O11 84°; O9-C10-O11-C12 74°", "energy_above_the_lowest_kj_per_mol": 2.1}
{"conformer": "3", "shape": "O1-C2-C3-C4 3°; C3-C4-C5-F6 178°; O1-C2-O9-C10 5°; C2-O9-C10-O11 82°; O9-C10-O11-C12 74°", "energy_above_the_lowest_kj_per_mol": 2.1}
{"conformer": "4", "shape": "O1-C2-C3-C4 -6°; C3-C4-C5-F6 66°; O1-C2-O9-C10 5°; C2-O9-C10-O11 82°; O9-C10-O11-C12 75°", "energy_above_the_lowest_kj_per_mol": 2.2}